Computed electron affinities of radicals (isolated molecules, 298.15 K, ±2 kJ/mol):

radical,anion,electron affinity (kJ/mol)
CSCS(=O)(=O)c1nc2c([nH]1)C[N]2,CSCS(=O)(=O)c1nc2c([nH]1)C[N-]2,179.2
CS[CH]S(=O)(=O)c1nc2c([nH]1)CN2,CS[CH-]S(=O)(=O)c1nc2c([nH]1)CN2,250.9
CSCS(=O)(=O)C1=NC2=C(CN2)[N]1,CSCS(=O)(=O)c1nc2c([n-]1)CN2,292.3
C#C[N]C(N)=S,C#C[N-]C(N)=S,295.4
C#CNC([NH])=S,C#CNC([NH-])=S,299.7
[C]#CNC(N)=S,[C-]#CNC(N)=S,314.6